**Computed geometry (gas phase, Å, at the energy minimum)**

C=CCNC(=O)CC(N)=O, C6H10N2O2:

20
C=CCNC(=O)CC(N)=O
C 0.235 -0.799 2.577
H -1.740 0.051 -1.632
H -1.368 0.596 2.767
C -0.266 0.895 -0.270
H 0.533 -0.784 3.619
C 0.543 -1.847 1.819
H -1.102 1.643 -2.055
H 2.067 0.052 -3.188
H -1.746 -0.243 0.526
C -0.509 0.421 2.117
O 0.756 1.546 -0.096
O -0.252 -0.872 -3.381
H 1.657 1.100 -1.849
H 0.138 1.295 2.189
C -0.843 0.664 -1.650
C 0.126 0.004 -2.627
H 0.271 -1.895 0.773
N -0.968 0.351 0.749
H 1.088 -2.685 2.228
N 1.380 0.507 -2.616

Rotational constants (GHz): 2.343, 0.727, 0.676

Fc1ccc([C@H]2COOO2)cc1, C8H7FO3:

19
Fc1ccc([C@H]2COOO2)cc1
F -3.936 0.782 -0.797
C 2.326 -0.496 -0.537
O 3.175 0.605 -0.264
H -1.931 2.374 -1.078
H 0.411 1.815 -0.419
C -0.093 -0.150 0.280
C -2.679 0.475 -0.444
C -0.384 1.095 -0.282
H -0.900 -2.027 0.927
H 2.895 -1.425 -0.561
O 3.226 0.552 1.171
H 1.359 -1.458 1.160
C -2.427 -0.764 0.112
O 1.825 0.534 1.494
H -3.236 -1.462 0.258
H 1.854 -0.301 -1.496
C 1.318 -0.498 0.643
C -1.682 1.416 -0.647
C -1.119 -1.067 0.479

Rotational constants (GHz): 2.931, 0.466, 0.443

Nc1ccc([C@H](O)/C=C/C(=O)C(F)(F)F)cc1, C11H10F3NO2:

27
Nc1ccc([C@H](O)/C=C/C(=O)C(F)(F)F)cc1
H 1.290 0.659 2.586
C 0.420 1.176 2.209
F 0.888 1.944 4.977
C 0.083 -1.253 -0.673
C -0.596 1.655 3.160
C -0.542 -2.134 -1.539
H 1.511 1.833 -0.728
C 1.205 0.946 -0.159
C 0.519 -0.003 -1.115
F -1.212 1.826 5.452
C -0.330 -0.530 -3.319
H -1.790 -2.269 -4.556
C -0.275 1.372 4.643
H 0.240 -1.537 0.360
H -1.927 -3.380 -3.325
O -1.619 2.230 2.878
N -1.342 -2.687 -3.759
C 0.256 1.396 0.902
H -0.628 1.922 0.561
C 0.304 0.344 -2.444
O 2.331 0.357 0.471
H 0.636 1.308 -2.806
H -0.867 -3.103 -1.184
F -0.147 0.054 4.839
C -0.762 -1.780 -2.875
H 2.836 -0.099 -0.205
H -0.483 -0.245 -4.351

Rotational constants (GHz): 1.079, 0.173, 0.167

Nc1ccc([C@H](O)/C=C\C(=O)C(F)(F)F)cc1, C11H10F3NO2:

27
Nc1ccc([C@H](O)/C=C\C(=O)C(F)(F)F)cc1
C -1.544 1.413 0.046
C 2.119 -3.547 1.221
F 3.243 -3.734 0.557
H -1.991 -1.469 1.308
C 0.432 0.852 -1.190
C -1.224 -0.986 -0.667
O -2.605 -1.097 -1.004
H -0.605 -1.525 -1.384
H 0.086 5.005 0.315
H -2.487 1.125 0.491
C 0.853 2.173 -1.121
C -0.769 0.455 -0.609
H -2.748 -0.579 -1.800
H 1.048 0.119 -1.693
C -1.112 -1.612 0.690
F 1.522 -4.731 1.389
N 0.468 4.469 -0.446
H -0.151 -2.681 2.211
O 1.506 -2.130 -0.585
H -1.746 3.469 0.618
H 1.785 2.467 -1.586
C 0.079 3.130 -0.464
H 1.458 4.616 -0.542
C 1.170 -2.572 0.488
C -0.077 -2.291 1.206
F 2.420 -3.071 2.436
C -1.130 2.734 0.117

Rotational constants (GHz): 0.833, 0.223, 0.197

COCCc1cccc([N+](=O)[O-])c1, C9H11NO3:

24
COCCc1cccc([N+](=O)[O-])c1
C -2.237 1.053 -0.581
H 2.663 0.045 1.904
H 0.999 -0.562 -1.817
H -1.122 -0.977 -3.014
O 2.121 -1.319 0.458
H 2.647 -3.268 0.516
C 0.084 -0.102 -1.472
H -3.233 0.085 -2.204
H 1.321 1.837 1.024
O -3.401 2.402 0.885
H -1.076 1.944 0.972
C -1.057 1.300 0.106
H 1.516 -2.779 1.797
N -3.474 1.685 -0.103
H 2.224 1.126 -0.309
H 3.230 -2.315 1.899
C -2.293 0.243 -1.702
C 1.800 -0.223 1.283
C 2.392 -2.477 1.215
O -4.503 1.458 -0.722
C 1.413 0.949 0.398
C 0.125 0.718 -0.342
C -1.110 -0.338 -2.143
H 0.970 -0.484 1.951

Rotational constants (GHz): 1.713, 0.390, 0.353